Enthalpies of isomers (computed, isolated molecules, 298.15 K):

**C5H11NOSi (±0.008 eV)**

{"isomer": "CC(=O)C[C@H]1N[C@@H]1[SiH3]", "enthalpy_above_the_lowest_of_these_ev": 0.000}
{"isomer": "CC(=O)C[C@H]1N[C@H]1[SiH3]", "enthalpy_above_the_lowest_of_these_ev": 0.037}

**C11H12O2 (±0.01 eV)**

{"isomer": "COc1ccc(/C=C(\\C)C=O)cc1", "enthalpy_above_the_lowest_of_these_ev": 0.000}
{"isomer": "COc1ccc(/C=C(/C)C=O)cc1", "enthalpy_above_the_lowest_of_these_ev": 0.113}

**C9H16N2O (±0.01 eV)**

{"isomer": "CO/C(CC#N)=N/CC(C)(C)C", "enthalpy_above_the_lowest_of_these_ev": 0.000}
{"isomer": "CO/C(CC#N)=N\\CC(C)(C)C", "enthalpy_above_the_lowest_of_these_ev": 0.182}

**C16H20BrN5O (±0.014 eV)**

{"isomer": "O=C(N[C@]12CCCC[C@@]1(Br)C2)c1ncc(C#CC2NCCN2)[nH]1", "enthalpy_above_the_lowest_of_these_ev": 0.000}
{"isomer": "O=C(N[C@]12CCCC[C@]1(Br)C2)c1ncc(C#CC2NCCN2)[nH]1", "enthalpy_above_the_lowest_of_these_ev": 1.402}

**C3H2ClF3O (±0.016 eV)**

{"isomer": "O=C(Cl)CC(F)(F)F", "enthalpy_above_the_lowest_of_these_ev": 0.000}
{"isomer": "O=C(CCl)C(F)(F)F", "enthalpy_above_the_lowest_of_these_ev": 0.708}
{"isomer": "FC(F)(F)O/C=C\\Cl", "enthalpy_above_the_lowest_of_these_ev": 0.968}

**C7H6BrNO (±0.009 eV)**

{"isomer": "O/N=C/c1ccc(Br)cc1", "enthalpy_above_the_lowest_of_these_ev": 0.000}
{"isomer": "O/N=C\\c1ccc(Br)cc1", "enthalpy_above_the_lowest_of_these_ev": 0.092}

**C10H9NO (±0.02 eV)**

{"isomer": "CCC(=O)c1cccc(C#N)c1", "enthalpy_above_the_lowest_of_these_ev": 0.000}
{"isomer": "Cc1cccc(C(=O)CC#N)c1", "enthalpy_above_the_lowest_of_these_ev": 0.088}
{"isomer": "N#Cc1cccc(/C=C/CO)c1", "enthalpy_above_the_lowest_of_these_ev": 0.744}
{"isomer": "C#Cc1cccc(C(=O)NC)c1", "enthalpy_above_the_lowest_of_these_ev": 1.117}

**C8H12N2O3 (±0.01 eV)**

{"isomer": "C=C[C@H](N/C=C\\C(N)=O)OC(C)=O", "enthalpy_above_the_lowest_of_these_ev": 0.000}
{"isomer": "C=C[C@H](N/C=C/C(N)=O)OC(C)=O", "enthalpy_above_the_lowest_of_these_ev": 0.185}